Calculated enthalpies of homolysis (gas phase, 298.15 K, some bonds left out, from a machine-learned potential, ±1.8 kJ/mol):

O=C(Br)C1CO1

bond	radicals formed	enthalpy of homolysis (kJ/mol)
C-H	O=C(Br)C1[CH]O1 + hydrogen atom, [H]	437.2
C-H	O=C(Br)[C]1CO1 + hydrogen atom, [H]	414.2
C-Br	O=[C]C1CO1 + bromine atom, [Br]	289.5

N#Cc1cnco1

bond	radicals formed	enthalpy of homolysis (kJ/mol)
C-C	[C]#N + [c]1cnco1	578.5
C-H	N#Cc1[c]nco1 + hydrogen atom, [H]	502.8
C-H	N#Cc1cn[c]o1 + hydrogen atom, [H]	501.7